## Calculated geometry and vibrations (isolated molecules, Å, at the energy minimum)

### CN(C)C#C[C@@H]1N[C@@H](C(=O)OCNNCN)[C@H](C(=O)O)CS1, C12H21N5O4S

43
C12H21N5O4S
C -2.0340 -1.0183 2.6499
C -1.2840 -2.0138 -0.1645
H 0.8346 -1.7563 -0.5087
H -3.4189 1.5126 0.8841
H -4.6762 0.0147 4.5605
N 4.6684 -0.5733 -4.3379
C -0.8737 -1.8956 2.4792
C -5.0456 0.3490 3.5954
H 5.1515 -1.1913 -3.6998
N 3.3723 1.7415 -1.8264
O 0.3148 -0.6202 -2.6005
O -1.0489 0.7287 -1.4467
O 2.0297 0.9376 1.9138
C -0.0307 -1.1300 -0.2994
H -2.1646 -1.3814 -0.0366
C -0.3022 -0.2151 -1.4667
N 3.6479 0.4796 -2.4212
C -2.9331 -0.2093 2.6925
H 3.8792 1.0849 0.0549
H -5.6702 1.2282 3.7399
S -1.1791 -3.1702 1.2085
H -4.8818 0.5066 0.8662
N 0.3515 -1.1898 2.1293
H 2.7776 -0.0197 -2.5938
H -0.6286 0.3890 1.0837
C 4.3620 0.6709 -3.6830
C 1.4697 0.5292 0.9277
H 3.8283 -1.0461 -4.6414
H 0.6701 -0.6256 2.9095
N -3.9169 0.7121 2.7480
C 3.0727 1.5996 -0.4559
O 1.8652 0.7844 -0.3182
H -4.9203 2.1266 1.5964
H -0.0116 -0.0351 -3.2972
H -0.6864 -2.4575 3.3927
H 2.6225 2.2324 -2.3062
H 3.7941 1.2941 -4.3844
H -5.6499 -0.4480 3.1490
C -4.3087 1.2394 1.4450
H 5.2826 1.1988 -3.4452
H 2.8771 2.5688 -0.0049
C 0.2100 -0.3173 0.9759
H -1.4164 -2.6148 -1.0634

Vibrational wavenumbers, cm⁻¹: 14, 14, 22, 28, 40, 49, 71, 82, 84, 104, 117, 128, 144, 161, 172, 181, 211, 215, 246, 253, 264, 272, 290, 324, 325, 333, 353, 392, 408, 434, 470, 471, 498, 500, 574, 576, 591, 612, 641, 660, 696, 727, 752, 801, 809, 826, 826, 851, 878, 896, 930, 947, 948, 964, 1005, 1026, 1033, 1045, 1075, 1112, 1120, 1125, 1140, 1149, 1156, 1170, 1173, 1179, 1203, 1223, 1242, 1247, 1261, 1262, 1277, 1298, 1302, 1316, 1333, 1361, 1375, 1382, 1383, 1400, 1419, 1420, 1446, 1469, 1471, 1481, 1482, 1491, 1496, 1504, 1506, 1525, 1527, 1543, 1672, 1788, 1807, 2298, 2957, 2989, 2995, 2999, 3045, 3094, 3095, 3098, 3100, 3102, 3109, 3114, 3145, 3149, 3173, 3434, 3448, 3511, 3513, 3600, 3753
Zero-point energy: 929 kJ/mol
Entropy at 298.15 K (vibrations below 60 cm^-1 counted as 60): 693.9 J/(mol K)
Rotational constants (GHz): 0.455, 0.125, 0.122

### CN(C)C#C[C@@H]1N[C@H](C(=O)OCNNCN)[C@@H](C(=O)O)CS1, C12H21N5O4S

43
C12H21N5O4S
O 0.3841 -3.3670 0.4123
H -1.9444 -5.7060 -2.7430
H -3.6817 -2.0953 -0.5625
H 0.2996 -4.1532 -0.1832
H 1.8107 1.9690 -0.4323
H 2.5327 -1.3073 1.4682
C 1.6788 6.6541 1.4508
N 0.6498 5.6910 1.8217
H -3.0675 -1.7451 -2.2140
C -1.3788 -0.3062 -0.9754
H -0.1046 6.7734 3.4307
C 0.7476 -2.3155 -0.3163
H 2.6903 -0.4894 -0.0895
C 2.0760 -0.5693 0.8095
H -0.7096 -3.1547 -2.1781
H -0.6865 1.9548 -0.3324
H 1.8714 6.5783 0.3847
S 2.1007 0.9918 1.7139
O 1.1245 -2.4004 -1.4666
H 0.6350 0.1342 -1.3859
H -2.1699 -3.9083 -0.5171
H -0.3573 -5.1434 -3.3010
C 0.2511 5.7663 3.2225
C 1.0155 3.3157 0.9545
H 0.0577 -1.1285 1.3245
H 0.3623 -6.1498 -1.4799
H -1.0568 -6.1329 -0.7036
C 0.0138 0.0587 -0.4783
H 1.0834 5.5349 3.8955
O -1.6921 -1.5624 -0.6613
C 1.1812 1.9565 0.4693
C -2.8542 -2.2094 -1.2566
N -0.1070 1.3295 0.2171
C -1.0835 -5.0874 -2.4940
C 0.6567 -1.0009 0.4255
H 1.3181 7.6555 1.6760
N -1.5203 -3.7213 -2.4206
O -2.0860 0.4510 -1.5874
C 0.8582 4.4402 1.3684
N -0.4258 -5.5597 -1.2490
H 2.6133 6.4816 1.9954
N -2.5320 -3.5835 -1.4139
H -0.5545 5.0606 3.4015

Vibrational wavenumbers, cm⁻¹: 15, 23, 28, 35, 55, 82, 94, 101, 117, 123, 142, 151, 167, 184, 192, 202, 210, 224, 226, 251, 261, 272, 299, 303, 328, 348, 351, 366, 399, 442, 472, 492, 495, 508, 564, 586, 627, 644, 686, 705, 723, 756, 800, 819, 828, 833, 868, 899, 910, 922, 945, 959, 962, 979, 1000, 1013, 1029, 1068, 1075, 1077, 1126, 1140, 1150, 1158, 1175, 1180, 1187, 1200, 1207, 1230, 1245, 1251, 1264, 1272, 1285, 1296, 1318, 1326, 1346, 1357, 1360, 1386, 1402, 1410, 1415, 1446, 1467, 1471, 1471, 1474, 1485, 1492, 1497, 1504, 1507, 1512, 1527, 1557, 1656, 1763, 1798, 2316, 2944, 2951, 3000, 3001, 3043, 3070, 3098, 3099, 3102, 3104, 3117, 3134, 3149, 3151, 3176, 3290, 3405, 3445, 3506, 3509, 3589
Zero-point energy: 932 kJ/mol
Entropy at 298.15 K (vibrations below 60 cm^-1 counted as 60): 675.1 J/(mol K)
Rotational constants (GHz): 0.640, 0.107, 0.097

### C=Cc1ccc(C(F)(F)F)s1, C7H5F3S

16
C7H5F3S
S 0.3288 1.0544 -0.1092
C -1.3241 0.6246 0.0677
F -2.4115 2.3862 -1.0384
C -1.5014 -0.7234 0.1799
F -3.5930 1.1107 0.2372
C 3.2522 -0.1846 -0.2620
H 3.1302 0.8893 -0.3173
H 2.3686 -2.0759 -0.0722
C 2.2068 -1.0062 -0.1250
C -2.3881 1.6653 0.0901
C -0.2706 -1.4246 0.1212
H -0.1794 -2.4979 0.1902
C 0.8141 -0.5985 -0.0336
H 4.2569 -0.5727 -0.3217
F -2.2199 2.5356 1.0939
H -2.4697 -1.1824 0.2992

Vibrational wavenumbers, cm⁻¹: 18, 62, 107, 124, 217, 223, 312, 370, 381, 475, 488, 548, 570, 594, 634, 687, 691, 753, 768, 828, 909, 924, 1000, 1002, 1037, 1080, 1178, 1199, 1229, 1261, 1319, 1333, 1363, 1450, 1523, 1590, 1676, 3151, 3169, 3217, 3239, 3250
Zero-point energy: 275 kJ/mol
Entropy at 298.15 K (vibrations below 60 cm^-1 counted as 60): 418.7 J/(mol K)
Rotational constants (GHz): 2.393, 0.567, 0.498

### CN(/C=C/S(C)(=O)=O)C[Si](C)(C)C, C8H19NO2SSi

32
C8H19NO2SSi
H 1.7802 0.7936 0.1744
H -0.2365 -2.7454 -1.3438
C 2.7332 -2.2945 0.0872
O -0.5329 3.5473 -2.7746
H -1.5387 2.1255 0.7437
H 0.1077 -3.5675 1.5766
H -2.9092 1.0287 -2.3357
C 1.2621 0.2170 0.9461
C -0.3218 0.9930 2.6876
H 2.6652 -3.3426 -0.2080
H 0.4045 1.6176 3.2141
H -1.5704 1.0648 -3.5275
H -1.3088 1.4349 2.7943
C -2.2744 1.6593 -2.9511
H 3.3696 -2.2401 0.9715
C 0.2140 -2.5102 1.8247
H -0.7850 -2.1183 2.0218
C -0.0345 -1.7006 -1.1009
C -0.3689 1.7482 -0.9450
H 0.4757 1.3088 -1.4509
H 1.9067 0.2515 1.8292
O -2.3286 3.4172 -1.0544
C -0.6660 1.6039 0.3695
H 0.4456 -1.2432 -1.9667
H 3.2325 -1.7557 -0.7193
Si 1.0370 -1.5919 0.4217
H -2.8729 2.2806 -3.6137
H -0.9894 -1.1977 -0.9444
N 0.0092 0.8848 1.2831
S -1.3696 2.7673 -1.9072
H -0.3297 0.0073 3.1514
H 0.7940 -2.4437 2.7465

Vibrational wavenumbers, cm⁻¹: 26, 39, 42, 81, 118, 122, 137, 150, 157, 176, 190, 202, 208, 212, 222, 225, 267, 288, 300, 329, 357, 396, 452, 511, 532, 549, 602, 670, 679, 681, 708, 710, 715, 772, 780, 816, 860, 868, 874, 883, 915, 975, 982, 1000, 1116, 1153, 1161, 1167, 1232, 1276, 1289, 1291, 1298, 1308, 1349, 1358, 1367, 1442, 1455, 1458, 1460, 1461, 1462, 1463, 1469, 1472, 1474, 1478, 1494, 1533, 1680, 3013, 3018, 3026, 3027, 3028, 3057, 3067, 3090, 3108, 3109, 3110, 3112, 3112, 3117, 3144, 3161, 3171, 3182, 3227
Zero-point energy: 699 kJ/mol
Entropy at 298.15 K (vibrations below 60 cm^-1 counted as 60): 569.0 J/(mol K)
Rotational constants (GHz): 1.041, 0.307, 0.273

### C=C(C)/C=C(/O)Cc1ccco1, C10H12O2

24
C10H12O2
H 2.3310 2.3690 -0.5871
C 0.2082 -1.1492 0.0342
H 1.7204 0.7124 -3.5571
H -2.1043 -1.6394 -0.3946
H 0.9298 1.6564 0.3921
O -1.8976 -1.1073 -1.1687
H 0.3257 -2.1968 -0.2590
C -0.3316 -1.0918 1.4190
H 1.1858 -0.6773 0.0170
C 0.0503 -0.4686 2.5595
H -2.7430 -2.0704 3.2630
C -1.8422 -1.5846 2.9387
C -0.3915 0.5739 -1.7285
C -0.6929 -0.4879 -0.9710
H 0.9245 0.1467 2.6796
H 0.7509 2.1686 -3.6732
C -0.9347 -0.7920 3.5513
C 0.8569 1.3481 -1.6982
C 1.4658 1.6388 -3.0412
O -1.4926 -1.7855 1.6341
H 2.3617 2.2486 -2.9475
H -0.9595 -0.4744 4.5781
H -1.1275 0.8549 -2.4740
C 1.4066 1.8077 -0.5665

Vibrational wavenumbers, cm⁻¹: 33, 57, 64, 113, 153, 176, 195, 290, 312, 360, 374, 395, 480, 506, 533, 582, 607, 642, 723, 740, 783, 821, 856, 865, 880, 899, 909, 914, 933, 960, 1015, 1028, 1030, 1071, 1096, 1158, 1180, 1220, 1239, 1277, 1286, 1315, 1336, 1410, 1419, 1432, 1448, 1469, 1487, 1501, 1555, 1650, 1681, 1739, 3028, 3031, 3093, 3128, 3139, 3145, 3153, 3230, 3258, 3269, 3295, 3804
Zero-point energy: 519 kJ/mol
Entropy at 298.15 K (vibrations below 60 cm^-1 counted as 60): 451.4 J/(mol K)
Rotational constants (GHz): 1.965, 0.528, 0.441

### C=C(C)/C=C(\O)Cc1ccco1, C10H12O2

24
C10H12O2
C 0.1631 1.5582 -1.6434
H 0.5390 -4.4703 1.0469
H -2.0098 -3.5591 0.6837
C 0.8882 -2.3173 1.6288
C -0.0027 -1.2946 1.6642
H -0.7108 1.8305 -3.5933
C -0.7408 1.1281 -2.7633
H -0.4392 0.1451 -3.1286
H 0.0516 2.9067 0.4047
C 0.8822 2.6892 -1.7202
C 0.1629 -3.4737 1.1925
H 1.5983 2.9626 -0.9559
C 0.1118 0.1463 1.9896
C 0.1941 0.6580 -0.4831
H 0.8071 3.3353 -2.5836
C 0.1419 1.0573 0.7961
C -1.1117 -3.0608 0.9978
O 0.0876 2.3552 1.1966
H 1.0213 0.3092 2.5700
H -0.7222 0.4544 2.6235
H -1.7684 1.0352 -2.4113
H 0.1589 -0.4066 -0.6719
O -1.2348 -1.7365 1.2812
H 1.9323 -2.2526 1.8791

Vibrational wavenumbers, cm⁻¹: 38, 51, 65, 90, 135, 175, 199, 263, 323, 355, 395, 422, 472, 538, 598, 611, 622, 673, 736, 746, 774, 812, 823, 877, 895, 900, 911, 920, 927, 968, 1018, 1030, 1031, 1071, 1106, 1156, 1175, 1199, 1243, 1265, 1291, 1331, 1377, 1410, 1419, 1431, 1451, 1467, 1487, 1501, 1551, 1649, 1672, 1719, 3034, 3048, 3091, 3098, 3131, 3139, 3184, 3229, 3257, 3268, 3292, 3727
Zero-point energy: 520 kJ/mol
Entropy at 298.15 K (vibrations below 60 cm^-1 counted as 60): 453.1 J/(mol K)
Rotational constants (GHz): 1.661, 0.537, 0.455